Tautomers, computed (gas phase, 298.15 K, ±1.5 kJ/mol)

| tautomer A | tautomer B | ΔH (A to B) (kJ/mol) | ΔG (A to B) (kJ/mol) |
| --- | --- | --- | --- |
| CC(C=O)CCCN | CC(=CO)CCCN | 5 | 8 |
| Oc1cc(Cl)ccn1 | O=c1cc(Cl)cc[nH]1 | 3 | 2 |
| carboxymethyloxirane, O=C(O)CC1CO1 | OC(O)=CC1CO1 | 80 | 83 |
| O=C(CS)NCO | OCNC(O)=CS | 83 | 84 |
| O=C(CS)NCO | OCN=C(O)CS | 61 | 62 |
| O=C(CS)NCO | OCNC(O)C=S | 117 | 120 |
| [N-]=[N+]=CC(=O)CC1CO1 | [N-]=[N+]=CC(O)=CC1CO1 | 44 | 46 |
| Nc1c[nH]c(NO)c1 | NC1=CNC(=NO)C1 | -10 | -6 |
| Nc1c[nH]c(NO)c1 | NC1=CC(=NO)NC1 | -35 | -31 |
| Nc1c[nH]c(NO)c1 | NC1=CNC(N=O)C1 | 81 | 85 |
| Nc1c[nH]c(NO)c1 | N=C1CNC(N=O)C1 | 74 | 79 |
| CSC=NO | CSCN=O | 70 | 70 |